Conformers of CC(=O)[C@@H]1CC[C@H](O)C[C@H]1C=O (computed, isolated molecules, atoms numbered as in the SMILES, hydrogens last, from a machine-learned potential, ±0.4 kJ/mol)

{"conformer": "1", "shape": "C1-C2-C4-C5 -98°; C6-C7-O8-H22 57°; C9-C10-C11-O12 120°; C2 on C4 equatorial; O8 on C7 axial; C11 on C10 equatorial", "energy_above_the_lowest_kj_per_mol": 0.00}
{"conformer": "2", "shape": "C1-C2-C4-C5 -100°; C6-C7-O8-H22 -54°; C9-C10-C11-O12 123°; C2 on C4 equatorial; O8 on C7 axial; C11 on C10 equatorial", "energy_above_the_lowest_kj_per_mol": 2.67}
{"conformer": "3", "shape": "C1-C2-C4-C5 -47°; C6-C7-O8-H22 178°; C9-C10-C11-O12 -4°; C2 on C4 axial; O8 on C7 equatorial; C11 on C10 axial", "energy_above_the_lowest_kj_per_mol": 8.56}
{"conformer": "4", "shape": "C1-C2-C4-C5 90°; C6-C7-O8-H22 171°; C9-C10-C11-O12 129°; C2 on C4 equatorial; O8 on C7 axial; C11 on C10 equatorial", "energy_above_the_lowest_kj_per_mol": 11.92}